Calculated heats of reaction (gas phase, 298.15 K, ±1.8 to 4 kJ/mol)

reaction: ΔH (kJ/mol), ΔG (kJ/mol)
CSc1cnc(C(C)=O)cn1 + chlorine (ClCl) ⇌ CSc1cnc(C(C)=O)c(Cl)n1 + hydrogen chloride (Cl): -105.4, -102.2
CSc1cnc(C(C)=O)cn1 + methane (C) ⇌ acetaldehyde (CC=O) + CSc1cnc(C)cn1: 38.5, 28.2
NC(=O)C1CCN=N1 + chlorine (ClCl) ⇌ NC(=O)C1N=NCC1Cl + hydrogen chloride (Cl): -117.2, -114.1
NC(=O)C1CCN=N1 + chlorine (ClCl) ⇌ NC(=O)C1CC(Cl)N=N1 + hydrogen chloride (Cl): -117.3, -114.4
CC#CC1=CCCC1 + hydrogen ([H][H]) ⇌ CC=CC1=CCCC1: -169.1, -127.6
CC#CC1=CCCC1 + bromine (BrBr) ⇌ CC#CC1(Br)CCCC1Br: -97.6, -49.4
COCCC(=N)OCN + methane (C) ⇌ CCCOC + N=COCN: 29.4, 19.6
COCCC(=N)OCN + methane (C) ⇌ CC(=N)OCN + CCOC: -2.0, -11.0
CC(=O)CC(O)(C#N)OC(F)(F)F + hydrogen ([H][H]) ⇌ CC(O)CC(O)(C#N)OC(F)(F)F: -66.8, -28.7
CC(=O)CC(O)(C#N)OC(F)(F)F + methylamine (CN) ⇌ CN=C(C)CC(O)(C#N)OC(F)(F)F + water (O): -15.8, -11.1
O=C1CC(O)CN1Cc1ccccc1 ⇌ O=C1CC=CN1Cc1ccccc1 + water (O): 36.6, -11.6
O=C1CC(O)CN1Cc1ccccc1 ⇌ O=C1CC(=O)N(Cc2ccccc2)C1 + hydrogen ([H][H]): 63.9, 25.8
Nc1cc2cccc(Cc3ccccc3)c2[nH]1 + nitric acid (O[N+](=O)[O-]) ⇌ Nc1cc2ccc([N+](=O)[O-])c(Cc3ccccc3)c2[nH]1 + water (O): -124.4, -117.7
Nc1cc2cccc(Cc3ccccc3)c2[nH]1 + chlorine (ClCl) ⇌ Nc1cc2cccc(Cc3ccccc3Cl)c2[nH]1 + hydrogen chloride (Cl): -124.5, -121.0
C=Cc1cccc(-c2ccc(C#N)cc2)c1 + nitric acid (O[N+](=O)[O-]) ⇌ C=Cc1ccc([N+](=O)[O-])c(-c2ccc(C#N)cc2)c1 + water (O): -106.7, -100.4
C=Cc1cccc(-c2ccc(C#N)cc2)c1 + water (O) ⇌ C=Cc1cccc(-c2ccc(C(N)=O)cc2)c1: -72.8, -25.0
CSCOC(=O)C(O)C(=O)O + methane (C) ⇌ CSCOC(=O)C(C)O + formic acid (O=CO): 18.1, 7.0
CSCOC(=O)C(O)C(=O)O + methylamine (CN) ⇌ CNC(=O)C(O)C(=O)OCSC + water (O): -46.8, -44.0
CN(C)c1ccc(OC(F)(F)F)[nH]1 + chlorine (ClCl) ⇌ CN(CCl)c1ccc(OC(F)(F)F)[nH]1 + hydrogen chloride (Cl): -141.5, -138.2
CN(C)c1ccc(OC(F)(F)F)[nH]1 + chlorine (ClCl) ⇌ CN(C)c1cc(Cl)c(OC(F)(F)F)[nH]1 + hydrogen chloride (Cl): -108.8, -106.7
C#CN1CCCCC1=O + hydrogen ([H][H]) ⇌ C=CN1CCCCC1=O: -212.7, -173.0
C#CN1CCCCC1=O + chlorine (ClCl) ⇌ C#CN1CCCC(Cl)C1=O + hydrogen chloride (Cl): -111.4, -108.6
OCC(Br)CCl + hydrogen chloride (Cl) ⇌ OCC(Cl)CCl + hydrogen bromide (Br): 8.9, 8.8
OCC(Br)CCl ⇌ OCC=CCl + hydrogen bromide (Br): 83.1, 36.5